Computed effects of one substituent (gas phase, 298.15 K, machine-learned potential, ±0.6 kcal/mol)

**Bond dissociation enthalpy**

| substituent | molecule | product | bond dissociation enthalpy (kcal/mol) |
| --- | --- | --- | --- |
| 2-thienyl | C=NOC(=O)Cc1cccs1 | C=NOC(=O)[CH]c1cccs1 + [H] | 79.7 |
| 4-methylphenyl | C=NOC(=O)Cc1ccc(C)cc1 | C=NOC(=O)[CH]c1ccc(C)cc1 + [H] | 83.5 |
| 4-fluorophenyl | C=NOC(=O)Cc1ccc(F)cc1 | C=NOC(=O)[CH]c1ccc(F)cc1 + [H] | 83.8 |
| acetamido | C=NOC(=O)CNC(C)=O | C=NOC(=O)[CH]NC(C)=O + [H] | 84.0 |
| 4-cyanophenyl | C=NOC(=O)Cc1ccc(C#N)cc1 | C=NOC(=O)[CH]c1ccc(C#N)cc1 + [H] | 84.3 |
| carboxy | C=NOC(=O)CC(=O)O | C=NOC(=O)[CH]C(=O)O + [H] | 93.4 |
| benzyl | C=NOC(=O)CCc1ccccc1 | C=NOC(=O)[CH]Cc1ccccc1 + [H] | 94.1 |
| fluoro | C=NOC(=O)CF | C=NOC(=O)[CH]F + [H] | 94.1 |
| 2-hydroxyethyl | C=NOC(=O)CCCO | C=NOC(=O)[CH]CCO + [H] | 94.2 |
| methoxymethyl | C=NOC(=O)CCOC | C=NOC(=O)[CH]COC + [H] | 95.2 |
| fluoromethyl | C=NOC(=O)CCF | C=NOC(=O)[CH]CF + [H] | 95.9 |
| trimethylsilyl | C=NOC(=O)C[Si](C)(C)C | C=NOC(=O)[CH][Si](C)(C)C + [H] | 96.6 |

**Hydration of the carbonyl group with O**

| substituent | molecule | product | reaction enthalpy (kcal/mol) |
| --- | --- | --- | --- |
| carboxy | O=C(O)C(=O)C1CO1 | O=C(O)C(O)(O)C1CO1 | -10.5 |
| aminomethyl | NCC(=O)C1CO1 | NCC(O)(O)C1CO1 | -10.2 |
| methoxymethyl | COCC(=O)C1CO1 | COCC(O)(O)C1CO1 | -10.1 |
| 4-nitrophenyl | O=C(c1ccc([N+](=O)[O-])cc1)C1CO1 | O=[N+]([O-])c1ccc(C(O)(O)C2CO2)cc1 | -9.5 |
| 4-cyanophenyl | N#Cc1ccc(C(=O)C2CO2)cc1 | N#Cc1ccc(C(O)(O)C2CO2)cc1 | -9.3 |
| allyl | C=CCC(=O)C1CO1 | C=CCC(O)(O)C1CO1 | -9.1 |
| dihydroxyboryl | O=C(B(O)O)C1CO1 | OB(O)C(O)(O)C1CO1 | -8.8 |
| benzyl | O=C(Cc1ccccc1)C1CO1 | OC(O)(Cc1ccccc1)C1CO1 | -8.4 |
| silyl | O=C([SiH3])C1CO1 | OC(O)([SiH3])C1CO1 | -6.9 |
| 4-aminophenyl | Nc1ccc(C(=O)C2CO2)cc1 | Nc1ccc(C(O)(O)C2CO2)cc1 | -6.7 |
| ethynyl | C#CC(=O)C1CO1 | C#CC(O)(O)C1CO1 | -6.4 |
| propynyl | CC#CC(=O)C1CO1 | CC#CC(O)(O)C1CO1 | -5.3 |